Distorted molecules, calculated positions (Å), relaxed positions (Å), forces (eV/Å, ±0.009) and work on the way back, half of force times distance (eV). Atoms in the order of the SMILES, hydrogens last

## NCCC#Cc1ccc(F)cc1

atom x y z x0 y0 z0 Fx Fy Fz work
N1 -1.523 2.988 1.435 -1.509 3.026 1.413 2.373 -0.124 -2.346 0.040
C2 -2.604 2.150 1.086 -2.647 2.179 1.100 -1.902 -0.120 0.600 0.043
C3 -2.507 0.684 1.476 -2.490 0.699 1.478 1.477 -0.757 -0.134 0.007
C4 -1.351 0.026 0.778 -1.349 0.089 0.797 -9.405 4.603 6.165 0.194
C5 -0.472 -0.373 0.206 -0.390 -0.357 0.213 10.759 -5.004 -6.976 0.377
C6 0.741 -0.959 -0.526 0.742 -0.907 -0.470 -2.289 1.933 1.073 0.079
C7 1.229 -0.337 -1.703 1.177 -0.353 -1.679 0.247 -1.802 0.387 0.013
C8 2.332 -0.934 -2.381 2.276 -0.880 -2.344 -3.360 3.010 0.847 0.191
C9 2.926 -2.004 -1.815 2.930 -1.964 -1.787 2.399 1.463 -4.375 -0.027
F10 3.990 -2.476 -2.523 3.992 -2.478 -2.427 -0.235 -0.463 0.829 0.040
C11 2.544 -2.446 -0.666 2.528 -2.537 -0.594 0.332 -6.087 6.547 0.510
C12 1.399 -2.029 0.039 1.430 -2.002 0.063 0.629 0.479 -0.588 0.009
H13 -0.655 2.631 0.933 -0.674 2.652 0.978 -1.282 0.807 1.398 0.052
H14 -1.396 3.056 2.416 -1.336 3.032 2.410 0.407 -0.145 0.742 0.012
H15 -2.836 2.199 0.023 -2.840 2.250 0.030 0.152 0.235 -0.051 0.006
H16 -3.466 2.563 1.639 -3.522 2.577 1.612 -0.033 -0.249 -0.441 0.005
H17 -2.374 0.607 2.569 -2.354 0.610 2.558 -0.077 -0.116 -0.409 0.001
H18 -3.399 0.151 1.184 -3.401 0.154 1.223 -0.413 -0.087 0.080 0.002
H19 0.645 0.489 -2.071 0.649 0.492 -2.095 0.337 0.193 -0.346 0.005
H20 2.594 -0.407 -3.252 2.625 -0.466 -3.278 0.873 -0.087 -1.103 0.030
H21 3.144 -3.384 -0.179 3.069 -3.383 -0.197 -1.382 2.412 -1.354 0.065
H22 1.061 -2.426 0.999 1.096 -2.431 0.997 0.393 -0.093 -0.544 0.008

Sum of the work: 1.662 eV. Energy above the relaxed shape: 1.677 eV

## O=C(O)C(=O)S

atom x y z x0 y0 z0 Fx Fy Fz work
O1 1.169 0.057 -1.115 1.250 0.183 -1.161 8.781 1.611 -4.320 0.556
C2 0.119 -0.203 -0.874 0.148 -0.078 -0.771 -10.738 -1.235 2.002 -0.130
O3 -1.082 -0.377 -1.717 -0.847 -0.489 -1.544 1.192 -0.618 4.188 0.537
C4 -0.200 -0.098 0.596 -0.289 0.027 0.710 -8.037 -0.813 5.785 0.637
O5 -1.513 -0.301 1.133 -1.427 -0.261 1.001 6.873 0.733 -3.799 0.561
S6 0.936 0.460 1.846 0.922 0.557 1.841 -1.816 -0.827 -0.804 -0.025
H7 -1.802 -0.606 -0.962 -1.614 -0.622 -0.963 2.058 0.791 -2.159 0.188
H8 1.811 0.613 0.921 1.856 0.685 0.887 1.686 0.357 -0.892 0.066

Sum of the work: 2.390 eV. Energy above the relaxed shape: 2.592 eV